Relaxed molecules: computed positions (Å); atoms in no particular order

{"atoms": ["S", "N", "F", "H", "H", "C", "C", "H", "C", "N", "H", "C", "H", "C", "H", "H"],
 "positions": [[-1.287, 2.436, 0.683], [0.175, 0.314, 0.027], [-1.488, -1.783, -1.298], [-2.925, -1.871, 0.107], [-2.996, 0.417, 0.08], [2.553, 0.261, -0.068], [-1.04, 0.86, 0.24], [1.413, 1.547, 1.151], [3.508, -0.446, -0.264], [-2.087, -0.009, 0.075], [1.375, 1.938, -0.555], [1.385, 1.108, 0.155], [-1.227, -1.79, 0.678], [-1.955, -1.406, -0.034], [0.239, -0.513, -0.545], [4.356, -1.062, -0.431]]}

Bonds of each atom but hydrogen, with their lengths:
S1: C7 1.656
N2: C7 1.349, C12 1.453, H15 1.008
F3: C14 1.399
C6: C9 1.204, C12 1.460
C7: S1 1.656, N2 1.349, N10 1.371
C9: C6 1.204, H16 1.061
N10: H5 1.004, C7 1.371, C14 1.407
C12: N2 1.453, C6 1.460, H8 1.089, H11 1.092
C14: F3 1.399, H4 1.085, N10 1.407, H13 1.088

Double bond: S1=C7
Triple bond: C6#C9

SMILES: C#CCNC(=S)NCF

Atoms in the order of the SMILES: C9, C6, C12, N2, C7, S1, N10, C14, F3

{"atoms": ["H", "C", "C", "C", "H", "H", "H", "C", "Si", "H", "C", "C", "C", "C", "C", "H", "H", "H", "H", "H", "C", "H", "H"],
 "positions": [[-1.053, 0.945, 2.681], [-0.922, -0.99, -0.15], [-1.494, -0.868, -1.41], [-1.436, -0.1, -3.811], [0.948, 0.883, -2.941], [0.62, -1.459, 1.999], [-2.469, -1.3, -1.596], [-0.834, -0.197, -2.439], [0.415, 0.92, 2.546], [1.962, 0.671, -0.713], [1.663, 0.673, 5.308], [0.334, -0.448, 0.124], [0.99, 0.233, -0.902], [1.155, 0.79, 4.212], [0.935, -0.542, 1.499], [2.105, 0.575, 6.27], [-2.524, -0.084, -3.763], [0.871, 2.174, 1.921], [2.025, -0.56, 1.446], [-1.105, 0.802, -4.323], [0.416, 0.354, -2.162], [-1.456, -1.516, 0.632], [-1.146, -0.954, -4.425]]}

Bonds of each atom but hydrogen, with their lengths:
C2: C3 1.389, C12 1.395, H22 1.083
C3: C2 1.389, H7 1.083, C8 1.395
C4: C8 1.501, H17 1.089, H20 1.089, H23 1.091
C8: C3 1.395, C4 1.501, C21 1.394
Si9: H1 1.474, C14 1.828, C15 1.872, H18 1.473
C11: C14 1.214, H16 1.063
C12: C2 1.395, C13 1.395, C15 1.504
C13: H10 1.083, C12 1.395, C21 1.390
C14: Si9 1.828, C11 1.214
C15: H6 1.091, Si9 1.872, C12 1.504, H19 1.091
C21: H5 1.082, C8 1.394, C13 1.390

Triple bond: C11#C14
Aromatic bonds: C2:C3, C2:C12, C3:C8, C8:C21, C12:C13, C13:C21

SMILES: C#C[SiH2]Cc1ccc(C)cc1

Atoms in the order of the SMILES: C11, C14, Si9, C15, C12, C2, C3, C8, C4, C21, C13

{"atoms": ["S", "F", "F", "S", "H", "H", "C", "C", "H", "C", "H", "H", "O", "H", "H", "F", "C"],
 "positions": [[-1.851, -0.497, -0.133], [1.563, 2.577, -1.499], [-0.105, 1.383, -2.158], [-1.543, 1.352, 0.659], [0.631, -3.139, -0.056], [0.478, 2.548, 0.837], [0.148, 1.757, 0.165], [-1.064, -1.551, 1.126], [0.666, -1.573, -0.9], [0.934, -2.091, 0.023], [0.79, 0.891, 0.297], [-1.412, -2.566, 0.898], [0.33, -1.48, 1.149], [2.007, -2.037, 0.175], [-1.42, -1.238, 2.103], [-0.433, 3.386, -1.44], [0.28, 2.276, -1.245]]}

Bonds of each atom but hydrogen, with their lengths:
S1: S4 2.035, C8 1.821
F2: C17 1.342
F3: C17 1.334
S4: S1 2.035, C7 1.808
C7: S4 1.808, H6 1.089, H11 1.086, C17 1.508
C8: S1 1.821, H12 1.097, O13 1.396, H15 1.086
C10: H5 1.094, H9 1.092, O13 1.416, H14 1.085
O13: C8 1.396, C10 1.416
F16: C17 1.334
C17: F2 1.342, F3 1.334, C7 1.508, F16 1.334

SMILES: COCSSCC(F)(F)F

Atoms in the order of the SMILES: C10, O13, C8, S1, S4, C7, C17, F2, F3, F16

{"atoms": ["N", "H", "Br", "N", "C", "S", "H", "H"],
 "positions": [[0.892, 0.662, -0.386], [-1.615, -1.248, 0.273], [2.279, -0.255, 0.486], [-0.659, -0.963, 0.177], [-0.422, 0.311, -0.155], [-1.59, 1.455, -0.407], [1.032, 1.659, -0.309], [0.085, -1.621, 0.321]]}

Bonds of each atom but hydrogen, with their lengths:
N1: Br3 1.878, C5 1.380, H7 1.010
Br3: N1 1.878
N4: H2 1.002, C5 1.338, H8 1.004
C5: N1 1.380, N4 1.338, S6 1.654
S6: C5 1.654

Double bond: C5=S6

SMILES: NC(=S)NBr

Atoms in the order of the SMILES: N4, C5, S6, N1, Br3

{"atoms": ["H", "H", "S", "C", "H", "F", "H", "H", "C", "H", "C", "O", "O", "C", "H", "C", "H", "C", "O", "H"],
 "positions": [[-1.829, 2.115, -2.497], [2.231, -3.419, 0.917], [0.555, 0.667, 1.065], [-2.525, 2.435, -1.722], [-3.426, 1.834, -1.816], [3.908, -2.989, -0.106], [-1.534, 1.317, 1.938], [-1.523, -0.413, 1.419], [2.322, -1.325, 0.386], [2.027, -3.099, -0.812], [-1.887, 2.219, -0.387], [-1.419, 3.072, 0.32], [-0.01, -1.86, 0.501], [2.55, -2.789, 0.09], [2.886, -1.021, 1.269], [-1.238, 0.605, 1.174], [2.676, -0.711, -0.443], [0.859, -1.032, 0.613], [-1.876, 0.904, -0.06], [-2.747, 3.488, -1.848]]}

Bonds of each atom but hydrogen, with their lengths:
S3: C16 1.797, C18 1.784
C4: H1 1.090, H5 1.087, C11 1.495, H20 1.083
F6: C14 1.387
C9: C14 1.511, H15 1.091, H17 1.091, C18 1.509
C11: C4 1.495, O12 1.203, O19 1.355
O12: C11 1.203
O13: C18 1.206
C14: H2 1.087, F6 1.387, C9 1.511, H10 1.088
C16: S3 1.797, H7 1.085, H8 1.085, O19 1.421
C18: S3 1.784, C9 1.509, O13 1.206
O19: C11 1.355, C16 1.421

Double bonds: C11=O12, O13=C18

SMILES: CC(=O)OCSC(=O)CCF

Atoms in the order of the SMILES: C4, C11, O12, O19, C16, S3, C18, O13, C9, C14, F6

{"atoms": ["H", "H", "H", "H", "C", "C", "C", "H", "C", "H", "C", "H", "C", "C", "H", "C", "O", "H", "C", "C", "H", "H", "C", "H", "N", "H", "H", "H", "H", "C", "H", "H", "H"],
 "positions": [[2.376, 0.08, -0.212], [-1.748, -0.074, 1.653], [0.69, 1.68, -4.776], [-1.3, -4.112, 0.78], [0.396, 0.65, -2.914], [0.443, 0.68, -4.416], [0.315, 0.65, -0.086], [-0.515, -1.875, 0.486], [-0.741, -0.338, 1.984], [-0.034, 2.028, 3.052], [1.524, 0.331, -2.165], [2.447, 0.076, -2.672], [-0.817, 0.97, -0.839], [-1.168, -3.96, 1.855], [-1.899, -4.556, 2.393], [0.274, 0.659, 1.423], [-1.38, -2.613, 2.208], [-1.67, 1.216, -2.786], [1.484, 0.333, -0.773], [-0.449, -1.763, 1.575], [0.951, 3.167, 0.547], [-1.744, 1.219, -0.338], [-0.018, 2.067, 1.961], [1.848, 2.883, 1.867], [0.912, 3.112, 1.558], [-0.161, -4.287, 2.134], [-1.019, 2.366, 1.645], [-0.52, 0.405, -4.844], [1.196, -0.005, -4.8], [-0.776, 0.968, -2.226], [1.269, 0.37, 1.782], [-0.74, -0.283, 3.075], [0.573, -2.042, 1.871]]}

Bonds of each atom but hydrogen, with their lengths:
C5: C6 1.503, C11 1.391, C30 1.396
C6: H3 1.091, C5 1.503, H28 1.089, H29 1.088
C7: C13 1.397, C16 1.510, C19 1.392
C9: H2 1.092, C16 1.529, C20 1.511, H32 1.092
C11: C5 1.391, H12 1.084, C19 1.393
C13: C7 1.397, H22 1.083, C30 1.388
C14: H4 1.094, H15 1.086, O17 1.409, H26 1.095
C16: C7 1.510, C9 1.529, C23 1.535, H31 1.097
O17: C14 1.409, C20 1.411
C19: H1 1.084, C7 1.392, C11 1.393
C20: H8 1.097, C9 1.511, O17 1.411, H33 1.100
C23: H10 1.092, C16 1.535, N25 1.456, H27 1.091
N25: H21 1.013, C23 1.456, H24 1.012
C30: C5 1.396, C13 1.388, H18 1.084

Aromatic bonds: C5:C11, C5:C30, C7:C13, C7:C19, C11:C19, C13:C30

SMILES: COCC[C@H](CN)c1ccc(C)cc1

Atoms in the order of the SMILES: C14, O17, C20, C9, C16, C23, N25, C7, C19, C11, C5, C6, C30, C13